# Proton affinities, computed (isolated molecules, 298.15 K, machine-learned potential, ±0.02 eV)

## COC(=O)C(N)C(F)(F)F

ion formed: atom | proton affinity (eV)
COC(=O)C([NH3+])C(F)(F)F: N | 8.941
COC(=[OH+])C(N)C(F)(F)F: O | 8.614

## COC(=O)C(N)C=O

COC(=O)C([NH3+])C=O: N | 9.377

## COC(=O)C(N)N

COC(=O)C(N)[NH3+]: N | 9.537
COC(=[OH+])C(N)N: O | 9.021

## COC(=O)C(N)N(C)C

COC(=O)C(N)[NH+](C)C: N | 10.058
COC(=O)C([NH3+])N(C)C: N | 9.618
COC(=[OH+])C(N)N(C)C: O | 9.100

## COC(=O)C(N)NC(C)=O

COC(=O)C([NH3+])NC(C)=O: N | 9.701
COC(=O)C(N)NC(C)=[OH+]: O | 9.647

## COC(=O)C(N)OC

COC(=O)C([NH3+])OC: N | 9.347
COC(=[OH+])C(N)OC: O | 8.913
COC(=O)C(N)[OH+]C: O | 8.819